Computed positions (Å), displacements from the relaxed shape (Å), forces (eV/Å, ±0.009) and work on the way back, half of force times distance (eV), a distorted molecule. Atoms in the order of the SMILES, hydrogens last

CN[C@H](C(=O)O)c1ccc(N)cc1

atom	x (Å)	y (Å)	z (Å)	dx (Å)	dy (Å)	dz (Å)	Fx (eV/Å)	Fy (eV/Å)	Fz (eV/Å)	work (eV)
C1	-3.041	0.898	1.413	0.086	-0.036	0.062	4.025	3.067	-2.373	-0.044
N2	-1.665	0.321	1.336	0.117	-0.050	0.083	-1.582	0.459	-2.996	0.228
C3	-1.356	0.117	-0.161	0.077	0.140	-0.047	-1.517	-5.722	4.078	0.555
C4	-1.914	-1.558	-0.494	0.059	-0.123	-0.116	3.521	6.715	22.014	1.586
O5	-2.122	-1.774	-1.483	0.040	0.100	-0.006	-4.342	-6.166	-20.596	0.333
O6	-2.176	-2.364	0.804	0.011	-0.220	0.065	1.893	5.276	-1.517	0.619
C7	0.036	0.050	-0.293	-0.025	0.044	0.018	1.473	2.685	-1.576	-0.026
C8	0.555	1.100	-1.105	-0.085	0.170	0.071	4.048	-6.023	3.866	0.547
C9	1.882	0.977	-1.343	-0.134	-0.017	-0.001	-1.313	6.267	-5.029	-0.037
C10	2.699	0.148	-0.830	-0.153	0.023	-0.188	1.392	-6.597	5.649	0.713
N11	3.976	0.199	-0.786	-0.262	-0.021	-0.026	13.153	0.213	-4.104	1.672
C12	2.411	-0.762	0.143	0.134	0.044	-0.084	-8.898	-1.870	1.720	0.710
C13	0.852	-0.803	0.307	-0.049	0.061	-0.079	5.496	-4.607	4.810	0.465
H14	-3.082	1.773	0.698	0.189	-0.027	-0.001	-0.101	-0.591	0.805	0.002
H15	-3.206	1.255	2.344	0.117	0.029	-0.036	-0.817	0.772	2.935	0.089
H16	-3.715	0.263	1.063	0.140	0.090	-0.008	-2.873	-3.087	-1.011	0.336
H17	-1.020	1.048	1.578	0.074	0.018	-0.014	0.430	0.280	0.634	-0.014
H18	-1.580	0.641	-1.023	0.317	0.015	-0.161	-2.564	1.768	-0.908	0.320
H19	-1.877	-1.429	1.321	0.134	0.086	-0.146	-0.974	-3.131	-0.353	0.174
H20	-0.025	1.591	-1.668	-0.031	-0.016	0.066	-4.159	4.190	-3.765	0.093
H21	2.452	1.650	-2.036	0.008	-0.071	-0.016	-1.086	-0.081	0.351	0.004
H22	4.467	0.584	-1.649	-0.088	-0.039	-0.023	-1.044	0.156	1.296	-0.028
H23	4.786	-0.700	-0.653	0.051	-0.071	-0.105	-4.219	2.785	-0.031	0.205
H24	3.021	-1.458	0.768	0.109	0.032	-0.007	-0.392	1.026	-1.038	0.001
H25	0.509	-1.601	1.206	0.029	0.005	0.154	0.447	2.216	-2.859	0.208

Sum of the work: 8.712 eV. Energy above the relaxed shape: 8.904 eV